# Reaction enthalpies from bond strengths, computed (gas phase, 298.15 K, bond dissociation enthalpies in kJ/mol, ±2 kJ/mol)

Cc1ccc(CC=O)cc1 + O → O=CCO + Cc1ccccc1; broken C-C in Cc1ccc(CC=O)cc1 401, O-H in O 496; formed C-O in O=CCO 369, C-H in Cc1ccccc1 472; ΔH 897 - 841 = 56 kJ/mol